Vibrations of C#CC/C=C\C=C\CC=C, C10H12, calculated (isolated molecules, harmonic)

Vibrational wavenumbers, cm⁻¹: 18, 40, 71, 103, 137, 151, 193, 285, 319, 350, 369, 429, 478, 543, 593, 644, 652, 675, 746, 849, 901, 926, 937, 945, 959, 972, 1010, 1014, 1022, 1073, 1122, 1161, 1224, 1242, 1278, 1296, 1316, 1320, 1336, 1344, 1444, 1456, 1478, 1480, 1662, 1690, 1713, 2176, 3026, 3042, 3073, 3106, 3139, 3142, 3149, 3154, 3161, 3178, 3236, 3465
Zero-point energy: 115.8 kcal/mol
Entropy at 298.15 K (vibrations below 60 cm^-1 counted as 60): 444.3 J/(mol K)
Rotational constants (GHz): 3.309, 0.407, 0.383